Conformers, computed (gas phase, atoms numbered as in the SMILES, hydrogens last, ±0.1 kcal/mol):

CC(=O)Nc1cc(NN)c(C(=O)Oc2ncc[nH]2)cc1Cl

conformer  shape                                                                                                                                                         energy above the lowest (kcal/mol)
1          C1-C2-N4-C5 -180°; C2-N4-C5-C6 -1°; C6-C7-N8-N9 3°; C7-N8-N9-H28 56°; C7-C10-C11-O12 0°; hydrogen bond N8-H···O12 1.93 Å; hydrogen bond N18-H···O12 2.03 Å    0.00
2          C1-C2-N4-C5 179°; C2-N4-C5-C6 1°; C6-C7-N8-N9 -5°; C7-N8-N9-H28 -113°; C7-C10-C11-O12 -1°; hydrogen bond N8-H···O12 1.90 Å; hydrogen bond N18-H···O12 2.02 Å  1.23
3          C1-C2-N4-C5 178°; C2-N4-C5-C6 1°; C6-C7-N8-N9 -8°; C7-N8-N9-H28 67°; C7-C10-C11-O12 179°; hydrogen bond N18-H···O12 2.02 Å                                    2.14

CC(=O)Nc1cc(O)ccc1S

conformer  shape                                                                         energy above the lowest (kcal/mol)
1          C1-C2-N4-C5 179°; C2-N4-C5-C6 2°; C6-C7-O8-H18 0°; C10-C11-S12-H21 -97°       0.00
2          C1-C2-N4-C5 179°; C2-N4-C5-C6 2°; C6-C7-O8-H18 179°; C10-C11-S12-H21 -98°     1.12
3          C1-C2-N4-C5 174°; C2-N4-C5-C6 -120°; C6-C7-O8-H18 178°; C10-C11-S12-H21 127°  4.08
4          C1-C2-N4-C5 176°; C2-N4-C5-C6 -119°; C6-C7-O8-H18 1°; C10-C11-S12-H21 127°    4.52
5          C1-C2-N4-C5 1°; C2-N4-C5-C6 -41°; C6-C7-O8-H18 -178°; C10-C11-S12-H21 120°    4.65

CC(=O)Nc1cc(OC(=O)c2ccccc2)[nH]n1

conformer  shape                                                                                                                         energy above the lowest (kcal/mol)
1          C1-C2-N4-C5 -178°; C2-N4-C5-C6 0°; C6-C7-O8-C9 -180°; C7-O8-C9-O10 0°; O8-C9-C11-C12 -180°; hydrogen bond N17-H···O10 2.06 Å  0.00
2          C1-C2-N4-C5 -177°; C2-N4-C5-C6 -3°; C6-C7-O8-C9 176°; C7-O8-C9-O10 0°; O8-C9-C11-C12 176°; hydrogen bond N17-H···O10 2.07 Å   0.07
3          C1-C2-N4-C5 -179°; C2-N4-C5-C6 -1°; C6-C7-O8-C9 0°; C7-O8-C9-O10 1°; O8-C9-C11-C12 1°                                         2.81
4          C1-C2-N4-C5 0°; C2-N4-C5-C6 0°; C6-C7-O8-C9 180°; C7-O8-C9-O10 0°; O8-C9-C11-C12 0°; hydrogen bond N17-H···O10 2.07 Å         3.54
5          C1-C2-N4-C5 1°; C2-N4-C5-C6 -172°; C6-C7-O8-C9 -180°; C7-O8-C9-O10 0°; O8-C9-C11-C12 -180°; hydrogen bond N17-H···O10 2.07 Å  3.56

CC(=O)Nc1cc(OC(=O)c2ccccn2)ccn1

conformer  shape                                                                                       energy above the lowest (kcal/mol)
1          C1-C2-N4-C5 178°; C2-N4-C5-C6 0°; C6-C7-O8-C9 131°; C7-O8-C9-O10 -1°; O8-C9-C11-C12 176°    0.00
2          C1-C2-N4-C5 -175°; C2-N4-C5-C6 -3°; C6-C7-O8-C9 119°; C7-O8-C9-O10 -2°; O8-C9-C11-C12 172°  0.07
3          C1-C2-N4-C5 178°; C2-N4-C5-C6 1°; C6-C7-O8-C9 -89°; C7-O8-C9-O10 -1°; O8-C9-C11-C12 -176°   0.26
4          C1-C2-N4-C5 -177°; C2-N4-C5-C6 1°; C6-C7-O8-C9 135°; C7-O8-C9-O10 -1°; O8-C9-C11-C12 2°     0.97
5          C1-C2-N4-C5 -177°; C2-N4-C5-C6 -3°; C6-C7-O8-C9 -135°; C7-O8-C9-O10 1°; O8-C9-C11-C12 -7°   0.98

CC(=O)Nc1cc(OC(=O)c2nccs2)c(NO)nn1

conformer  shape                                                                                                                                                            energy above the lowest (kcal/mol)
1          C1-C2-N4-C5 -179°; C2-N4-C5-C6 8°; C6-C7-O8-C9 56°; C7-O8-C9-O10 -22°; O8-C9-C11-N12 -19°; hydrogen bond O18-H···N12 2.19 Å                                      0.00
2          C1-C2-N4-C5 177°; C2-N4-C5-C6 -1°; C6-C7-O8-C9 127°; C7-O8-C9-O10 0°; O8-C9-C11-N12 1°; hydrogen bond N17-H···O10 2.08 Å; hydrogen bond O18-H···N19 1.90 Å       1.20
3          C1-C2-N4-C5 -179°; C2-N4-C5-C6 -2°; C6-C7-O8-C9 -128°; C7-O8-C9-O10 2°; O8-C9-C11-N12 -179°; hydrogen bond N17-H···O10 2.09 Å; hydrogen bond O18-H···N19 1.91 Å  1.77
4          C1-C2-N4-C5 -178°; C2-N4-C5-C6 2°; C6-C7-O8-C9 83°; C7-O8-C9-O10 -7°; O8-C9-C11-N12 -3°; hydrogen bond O18-H···N19 1.93 Å                                        2.05
5          C1-C2-N4-C5 -177°; C2-N4-C5-C6 -7°; C6-C7-O8-C9 -70°; C7-O8-C9-O10 8°; O8-C9-C11-N12 -176°                                                                       3.02

CC(=O)Nc1cc(OC[C@@H]2C[C@H](CS(C)(=O)=O)C[C@@H]2C)nnn1

conformer  shape                                                                                         energy above the lowest (kcal/mol)
1          C1-C2-N4-C5 -179°; C2-N4-C5-C6 -1°; C6-C7-O8-C9 179°; C7-O8-C9-C10 -176°; O8-C9-C10-C11 178°  0.00
2          C1-C2-N4-C5 178°; C2-N4-C5-C6 1°; C6-C7-O8-C9 -178°; C7-O8-C9-C10 80°; O8-C9-C10-C11 172°     0.22
3          C1-C2-N4-C5 178°; C2-N4-C5-C6 0°; C6-C7-O8-C9 178°; C7-O8-C9-C10 -179°; O8-C9-C10-C11 -179°   0.35
4          C1-C2-N4-C5 178°; C2-N4-C5-C6 -1°; C6-C7-O8-C9 -180°; C7-O8-C9-C10 176°; O8-C9-C10-C11 -61°   0.67
5          C1-C2-N4-C5 -176°; C2-N4-C5-C6 -3°; C6-C7-O8-C9 177°; C7-O8-C9-C10 -81°; O8-C9-C10-C11 -59°   0.84